Calculated proton affinities (isolated molecules, 298.15 K, ±2 kJ/mol)

CC(=O)OCCCC[N+](=O)[O-]:

ion formed,atom,proton affinity (kJ/mol)
CC(=[OH+])OCCCC[N+](=O)[O-],O,860
CC(=O)[OH+]CCCC[N+](=O)[O-],O,800

CC(C)(C)CCCCC(N)=O:

ion formed,atom,proton affinity (kJ/mol)
CC(C)(C)CCCCC(N)=[OH+],O,888